# Computed conformers of C[C@H]1CCC[C@@H](S(C)(=O)=O)N1 (isolated molecules, atoms numbered as in the SMILES, hydrogens last, ±0.004 eV)

| conformer | shape | energy above the lowest (eV) |
| --- | --- | --- |
| 1 | C5-C6-S7-C8 60°; C1 on C2 equatorial; S7 on C6 equatorial | 0.000 |
| 2 | C5-C6-S7-C8 -172°; C1 on C2 equatorial; S7 on C6 equatorial | 0.027 |
| 3 | C5-C6-S7-C8 -75°; C1 on C2 equatorial; S7 on C6 equatorial | 0.131 |
| 4 | C5-C6-S7-C8 173°; C1 on C2 equatorial; S7 on C6 equatorial | 0.187 |
| 5 | C5-C6-S7-C8 -81°; C1 on C2 axial; S7 on C6 axial | 0.199 |